Computed reaction enthalpies from bond strengths (gas phase, 298.15 K, bond dissociation enthalpies in kcal/mol, ±0.5 kcal/mol)

CC(=O)C1CCOCN1 + [H][H] (hydrogen) → C (methane) + O=CC1CCOCN1: ΔH -5.0 kcal/mol
  broken: C-C in CC(=O)C1CCOCN1 85.6, H-H in [H][H] (hydrogen) 104.1
  formed: C-H in C (methane) 104.7, C-H in O=CC1CCOCN1 90.0

O=P(O)(O)OCCCl + S (hydrogen sulfide) → O=P(O)(O)OCS + CCl (chloromethane): ΔH 6.0 kcal/mol
  broken: C-C in O=P(O)(O)OCCCl 89.1, S-H in S (hydrogen sulfide) 90.9
  formed: C-S in O=P(O)(O)OCS 74.9, C-H in CCl (chloromethane) 99.1

NS(=O)(=O)CC=O + Cl (hydrogen chloride) → NS(=O)(=O)C(Cl)C=O + [H][H] (hydrogen): ΔH 20.7 kcal/mol
  broken: C-H in NS(=O)(=O)CC=O 96.8, Cl-H in Cl (hydrogen chloride) 103.0
  formed: C-Cl in NS(=O)(=O)C(Cl)C=O 75.0, H-H in [H][H] (hydrogen) 104.1